**Bonds broken and formed, calculated (isolated molecules, 298.15 K, bond dissociation enthalpies in kJ/mol, machine-learned potential, ±3 kJ/mol)**

CC(=O)OCC(=O)Nc1cccc(O)c1 + ClCl -> Cl + CC(=O)OC(Cl)C(=O)Nc1cccc(O)c1: ΔH -108 kJ/mol
  broken: H-C in CC(=O)OCC(=O)Nc1cccc(O)c1 386, Cl-Cl in ClCl 242
  formed: H-Cl in Cl 431, C-Cl in CC(=O)OC(Cl)C(=O)Nc1cccc(O)c1 305